Isomers (calculated, isolated molecules, 298.15 K):

**C6H9NO4 (±0.009 eV)**

isomer	enthalpy above the lowest of these (eV)
COC(=O)[C@@H]1C[C@@H](N)OC1=O	0.037
COC(=O)[C@@H]1C[C@H](N)OC1=O	0.000

**C8H9BO5 (±0.03 eV)**

isomer	enthalpy above the lowest of these (eV)
O=C(CCC(=O)c1ccco1)B(O)O	0.566
O=C(/C=C\B(O)O)OCc1ccco1	0.497
O=C(/C=C(\O)B(O)O)Cc1ccco1	0.377
O=C(/C=C(\O)c1ccco1)CB(O)O	0.000

**C16H26N2O2 (±0.013 eV)**

isomer	enthalpy above the lowest of these (eV)
COc1cc(C[C@@H]2CCO[C@H]3CCCCC[C@H]3C2)n[nH]1	0.112
COc1cc(C[C@@H]2CCO[C@H]3CCCCC[C@@H]3C2)n[nH]1	0.053
COc1cc(C[C@@H]2CCO[C@@H]3CCCCC[C@H]3C2)n[nH]1	0.026
COc1cc(C[C@@H]2CCO[C@@H]3CCCCC[C@@H]3C2)n[nH]1	0.000

**C12H19F5O3S2 (±0.014 eV)**

isomer	enthalpy above the lowest of these (eV)
CSC(F)(F)[C@@](C)(C1CCCC1)[C@@H](OC(F)(F)F)S(C)(=O)=O	0.087
CSC(F)(F)[C@@](C)(C1CCCC1)[C@H](OC(F)(F)F)S(C)(=O)=O	0.000

**C13H25N3O2 (±0.012 eV)**

isomer	enthalpy above the lowest of these (eV)
COCCN1C[C@@H](C)C[C@@H]2[C@@H]1C[C@]2(N)NC(C)=O	0.344
COCCN1C[C@@H](C)C[C@@H]2[C@@H]1C[C@@]2(N)NC(C)=O	0.285
COCCN1C[C@@H](C)C[C@H]2[C@@H]1C[C@@]2(N)NC(C)=O	0.023
COCCN1C[C@@H](C)C[C@@H]2[C@H]1C[C@]2(N)NC(C)=O	0.000

**C15H23ClN3OPS (±0.014 eV)**

isomer	enthalpy above the lowest of these (eV)
CCO[C@@]1(C#Cn2cnc(C)n2)CCSC[C@]1(Cl)[P@@](C)CC	0.166
CCO[C@@]1(C#Cn2cnc(C)n2)CCSC[C@@]1(Cl)[P@](C)CC	0.128
CCO[C@@]1(C#Cn2cnc(C)n2)CCSC[C@]1(Cl)[P@](C)CC	0.017
CCO[C@@]1(C#Cn2cnc(C)n2)CCSC[C@@]1(Cl)[P@@](C)CC	0.000